Geometry, calculated (isolated molecules, Å, at the energy minimum)

25
C9H16
C 0.394 -2.093 -0.329
C 0.215 -0.582 -0.379
H 1.962 -0.482 1.782
H -2.663 -0.071 0.119
H 2.502 1.162 1.450
C -1.845 0.645 0.229
H -0.718 1.951 -1.075
H -0.905 -0.866 1.492
C 1.724 0.431 1.232
H -1.265 -0.927 -1.921
H 0.974 -2.392 0.546
C 1.578 0.127 -0.256
H -2.187 1.343 -1.830
H 0.186 1.931 1.222
C -0.572 -0.136 -1.623
H 0.915 -2.451 -1.218
C -0.616 -0.042 0.837
H 0.125 0.927 2.666
H -2.209 1.469 0.844
C 0.322 0.911 1.594
H 1.559 1.070 -0.810
H 0.082 0.067 -2.472
H 2.390 -0.477 -0.664
C -1.372 1.079 -1.158
H -0.573 -2.596 -0.278

Structure: C[C@]12CCC[C@H]1CCC2

43
C14H24O3S2
H -0.021 -1.087 1.676
H 2.137 -1.300 -2.927
H 0.776 2.656 3.054
C 0.560 0.251 -1.386
O -2.227 -0.470 1.822
H -1.055 0.888 -2.637
C -3.094 1.511 0.396
C 0.544 -1.283 -1.479
H -4.098 1.096 0.460
H -0.912 -2.868 -1.541
H -0.870 2.591 3.708
H 0.976 -0.028 -4.556
H 0.454 1.700 -3.005
H 0.880 -2.476 -3.286
H 2.639 -0.362 0.372
H -0.813 2.631 1.224
H 2.500 -1.765 1.392
H -2.557 1.122 -0.461
H -3.135 2.596 0.391
S -2.290 0.962 1.871
C 0.839 -0.427 1.561
C 1.928 -1.115 0.725
C -0.117 2.035 3.155
C 1.057 -1.467 -2.913
H 1.593 0.596 -1.257
O -2.944 1.611 2.973
H 1.759 -1.086 3.392
C 0.020 0.740 -2.731
O -0.237 0.782 -0.342
C 1.429 -0.148 2.946
H 0.895 -2.830 -0.017
H -1.559 -1.320 -2.081
H 2.306 0.500 2.859
H -0.563 -0.771 -4.187
H 2.317 -2.397 -0.931
C -0.631 1.696 1.763
C 0.372 0.892 0.930
H -1.295 -1.604 -0.363
S 0.273 0.572 4.124
H 1.267 1.531 0.837
C 0.349 -0.381 -3.740
C 1.438 -1.979 -0.435
C -0.893 -1.793 -1.358

Structure: C[C@@]12CCC[C@H]1O[C@@H]1[C@@H](CC2)CSC[C@@H]1S(C)(=O)=O

43
C14H24O3S2
C 2.238 -2.454 0.454
H 0.699 2.869 -2.140
C -0.155 -2.453 1.060
H 2.520 1.931 -1.113
C 1.911 -0.500 1.988
H 0.347 2.232 0.818
H 0.186 -1.512 -0.834
S -3.089 0.139 -1.086
H -3.123 2.918 -1.631
H -2.704 -1.054 0.911
O -0.583 -0.132 0.460
C 1.127 -3.319 1.097
H 1.233 3.873 -0.797
H -1.004 -2.973 0.622
H 2.548 1.782 0.617
O -4.257 0.791 -1.613
C -3.576 -0.634 0.425
H -0.289 0.402 -1.513
H 0.995 -4.252 0.555
H -4.284 -1.405 0.129
H -4.069 0.107 1.049
C 0.479 3.148 -1.106
H 2.357 -2.717 -0.599
O -2.395 -0.824 -1.896
S -1.099 4.007 -1.063
C 0.253 -1.247 0.229
H 2.075 -0.400 -1.455
H -2.225 1.774 0.383
H -1.788 2.302 -2.601
C -2.084 2.601 -1.594
H 3.208 -2.584 0.935
H 1.383 -3.582 2.122
C 2.039 1.418 -0.277
C -0.507 0.871 -0.546
H 1.589 -1.236 2.723
H 1.341 0.412 2.162
C 2.360 -0.070 -0.451
C -1.920 1.448 -0.614
C 1.728 -1.014 0.562
H -0.443 -2.122 2.058
H 3.449 -0.165 -0.399
H 2.966 -0.289 2.173
C 0.565 1.914 -0.205

Structure: C[C@@]12CCC[C@H]1O[C@@H]1[C@@H](CC2)CSC[C@H]1S(C)(=O)=O

37
C11H22N2OS
C 0.586 -0.144 -0.659
H -0.253 -1.453 1.952
H 1.311 -3.064 3.134
H -0.670 2.791 -0.308
C -2.337 1.448 -0.501
C 1.812 1.751 0.432
H 2.724 1.327 0.008
H -0.736 -0.669 -3.683
H 1.656 -1.739 -1.672
S 1.280 -2.596 0.498
H 2.615 -0.869 -0.492
H -0.305 -2.609 -1.697
C -0.839 -1.734 -2.054
C 0.774 0.659 0.678
H 1.438 2.497 -0.266
H -2.984 2.163 -1.014
H -2.982 0.864 0.163
C 1.622 -1.271 -0.691
C -0.843 -0.621 -1.004
C -1.321 2.201 0.342
C 0.838 -1.493 1.918
H 2.064 2.245 1.370
N 1.443 -2.062 3.104
H -1.873 -2.037 -2.245
N 1.331 -0.163 1.770
H -0.161 1.861 2.127
C -0.498 1.296 1.256
H -1.855 2.920 0.966
H 2.343 -0.200 1.740
C -1.724 0.521 -1.538
H -2.542 0.079 -2.114
H 0.875 0.533 -1.469
H -1.149 0.509 1.647
H -1.135 1.119 -2.242
H 1.020 -1.656 3.929
O -0.204 -1.350 -3.269
H -1.320 -1.052 -0.116

Structure: C[C@@]12CCCC[C@@H](CO)[C@@H]1CS[C@@H](N)N2

37
C11H22N2OS
H 3.333 -2.978 -0.644
H 2.698 -3.214 -2.142
C -0.456 -0.548 0.292
H -0.346 -0.498 -3.170
H -1.700 -0.191 -2.070
H 1.377 -0.308 1.450
C 0.631 1.131 -1.383
C 0.221 -0.321 -1.094
S 1.189 -2.665 1.023
H -1.290 2.355 2.028
N 2.517 -3.300 -1.149
H 0.069 -1.072 2.330
H -0.344 3.248 0.016
C 0.310 2.637 0.646
H 1.991 1.310 0.313
H 1.932 2.698 -0.736
H 0.494 -2.950 -1.263
C -0.760 -0.731 -2.190
C 0.547 -1.004 1.353
O -3.348 1.180 1.915
H -4.046 0.851 2.483
H -1.803 1.089 -0.109
C -1.323 0.638 0.766
H -2.060 -0.314 2.561
C 1.307 1.934 -0.270
H 2.227 -0.675 -0.783
H -0.984 -1.796 -2.154
H -2.981 -0.688 1.094
H 0.844 3.332 1.297
C -2.458 0.108 1.632
H -1.136 -1.396 0.155
N 1.448 -1.131 -1.247
C -0.557 1.733 1.515
H 1.286 1.076 -2.255
H 0.054 1.274 2.296
C 1.371 -2.500 -0.802
H -0.255 1.685 -1.705

Structure: C[C@@]12CCCC[C@H](CO)[C@@H]1CS[C@H](N)N2

33
C11H19F2N
C -2.410 0.349 -0.300
H 0.139 2.435 0.147
N -0.117 -1.558 -1.317
H 0.714 -0.206 2.203
H -1.595 0.343 2.734
H 1.525 -2.292 0.855
H -0.443 -1.084 1.248
H 1.592 2.106 -0.778
H 1.656 2.091 0.986
C 1.041 1.834 0.124
H 0.615 0.233 -2.011
C -2.181 1.283 0.885
C 0.007 -0.109 -1.165
C -0.013 -0.090 1.396
F 2.852 -0.070 1.202
H -1.948 2.268 0.484
H 2.658 0.007 -0.784
H -0.648 1.744 2.322
C 1.174 -2.234 -1.281
C -1.109 0.851 1.898
C 1.997 -1.889 -0.043
H 2.998 -2.315 -0.112
H -0.709 -1.933 -0.586
C 2.099 -0.387 0.070
C -1.382 0.471 -1.414
F -1.260 1.822 -1.753
H 1.005 -3.307 -1.347
H -2.462 -0.696 0.018
H 1.724 -1.939 -2.178
H -3.380 0.578 -0.743
H -3.127 1.397 1.415
C 0.744 0.334 0.128
H -1.758 -0.035 -2.304

Structure: C[C@@]12CCCC[C@@H](F)[C@@H]1NCC[C@@H]2F